**Electron affinities of radicals, computed (gas phase, 298.15 K, machine-learned potential, ±0.019 eV)**

radical	anion	electron affinity (eV)
CSC=CC(C)[O]	CSC=CC(C)[O-]	2.238